## Effects of one substituent, calculated (gas phase, 298.15 K, ±0.6 kcal/mol)

### Bond dissociation enthalpy

| substituent | molecule | product | bond dissociation enthalpy (kcal/mol) |
| --- | --- | --- | --- |
| trimethylsilyl | C=CCCC(O)[Si](C)(C)C | C=CC[CH]C(O)[Si](C)(C)C + [H] | 96.7 |
| bromo | C=CCCC(O)Br | C=CC[CH]C(O)Br + [H] | 97.0 |
| H | C=CCCCO | C=CC[CH]CO + [H] | 99.8 |
| 4-(trifluoromethyl)phenyl | C=CCCC(O)c1ccc(C(F)(F)F)cc1 | C=CC[CH]C(O)c1ccc(C(F)(F)F)cc1 + [H] | 100.3 |
| 4-aminophenyl | C=CCCC(O)c1ccc(N)cc1 | C=CC[CH]C(O)c1ccc(N)cc1 + [H] | 100.5 |
| methoxy | C=CCCC(O)OC | C=CC[CH]C(O)OC + [H] | 100.7 |
| hydroxy | C=CCCC(O)O | C=CC[CH]C(O)O + [H] | 100.7 |
| amino | C=CCCC(N)O | C=CC[CH]C(N)O + [H] | 100.8 |
| propargyl | C#CCC(O)CCC=C | C#CCC(O)[CH]CC=C + [H] | 100.9 |

### Proton affinity

| substituent | molecule | product | proton affinity (kcal/mol) |
| --- | --- | --- | --- |
| cyano | N#Cc1nc2ccc(O)cc2[nH]1 | N#Cc1[nH]c2cc(O)ccc2[nH+]1 | 215.2 |
| fluoro | Oc1ccc2nc(F)[nH]c2c1 | Oc1ccc2[nH+]c(F)[nH]c2c1 | 218.7 |
| formyl | O=Cc1nc2ccc(O)cc2[nH]1 | O=Cc1[nH]c2cc(O)ccc2[nH+]1 | 219.4 |
| carboxy | O=C(O)c1nc2ccc(O)cc2[nH]1 | O=C(O)c1[nH]c2cc(O)ccc2[nH+]1 | 221.9 |
| hydroxy | Oc1ccc2nc(O)[nH]c2c1 | Oc1ccc2[nH+]c(O)[nH]c2c1 | 223.3 |
| mercapto | Oc1ccc2nc(S)[nH]c2c1 | Oc1ccc2[nH+]c(S)[nH]c2c1 | 226.8 |
| methoxycarbonyl | COC(=O)c1nc2ccc(O)cc2[nH]1 | COC(=O)c1[nH]c2cc(O)ccc2[nH+]1 | 227.9 |
| acetamido | CC(=O)Nc1nc2ccc(O)cc2[nH]1 | CC(=O)Nc1[nH]c2cc(O)ccc2[nH+]1 | 229.4 |
| phenyl | Oc1ccc2nc(-c3ccccc3)[nH]c2c1 | Oc1ccc2[nH+]c(-c3ccccc3)[nH]c2c1 | 234.3 |
| aminomethyl | NCc1nc2ccc(O)cc2[nH]1 | NCc1[nH]c2cc(O)ccc2[nH+]1 | 235.1 |
| benzyl | Oc1ccc2nc(Cc3ccccc3)[nH]c2c1 | Oc1ccc2[nH+]c(Cc3ccccc3)[nH]c2c1 | 236.1 |
| dimethylamino | CN(C)c1nc2ccc(O)cc2[nH]1 | CN(C)c1[nH]c2cc(O)ccc2[nH+]1 | 238.5 |